Computed reaction enthalpies from bond strengths (isolated molecules, 298.15 K, bond dissociation enthalpies in kcal/mol, ±0.7 kcal/mol):

COC(=O)c1ccc([N+](=O)[O-])[nH]1 + methane (C) -> dimethyl ether (COC) + O=Cc1ccc([N+](=O)[O-])[nH]1; broken O-C in COC(=O)c1ccc([N+](=O)[O-])[nH]1 102.1, C-H in methane (C) 104.7; formed O-C in dimethyl ether (COC) 83.5, C-H in O=Cc1ccc([N+](=O)[O-])[nH]1 92.6; ΔH 206.8 - 176.1 = 30.7 kcal/mol

C=C(c1cc(C(C)(C)CC)[nH]n1)N(C)CCO + methane (C) -> propane (CCC) + C=C(c1cc(C(C)C)[nH]n1)N(C)CCO; broken C-C in C=C(c1cc(C(C)(C)CC)[nH]n1)N(C)CCO 74.9, C-H in methane (C) 104.7; formed C-C in propane (CCC) 89.0, C-H in C=C(c1cc(C(C)C)[nH]n1)N(C)CCO 88.7; ΔH 179.6 - 177.7 = 1.9 kcal/mol

COCNC(=S)Nc1ccc(C(F)(F)F)cc1 + chloromethane (CCl) -> CNC(=S)NCOC + FC(F)(F)c1ccc(Cl)cc1; broken N-C in COCNC(=S)Nc1ccc(C(F)(F)F)cc1 95.4, C-Cl in chloromethane (CCl) 83.6; formed N-C in CNC(=S)NCOC 81.8, C-Cl in FC(F)(F)c1ccc(Cl)cc1 96.7; ΔH 179.0 - 178.5 = 0.5 kcal/mol